Proton affinities (computed, isolated molecules, 298.15 K, ±0.02 eV)

O=C1OC(C(F)(F)F)CC1O:

ion formed                 atom  proton affinity (eV)
OC1CC(C(F)(F)F)OC1=[OH+]   O     8.167
O=C1OC(C(F)(F)F)CC1[OH2+]  O     7.576

O=C1OC(C(F)(F)F)CC1[N+](=O)[O-]:

ion formed                           atom  proton affinity (eV)
O=[N+]([O-])C1CC(C(F)(F)F)OC1=[OH+]  O     7.980
O=C1[OH+]C(C(F)(F)F)CC1[N+](=O)[O-]  O     6.982

O=C1OC(C(F)(F)F)CC1c1ccccc1:

ion formed                       atom  proton affinity (eV)
[OH+]=C1OC(C(F)(F)F)CC1c1ccccc1  O     8.530

O=C1OC(C2CC2)CC1C1CC1:

ion formed                 atom  proton affinity (eV)
[OH+]=C1OC(C2CC2)CC1C1CC1  O     9.092
O=C1[OH+]C(C2CC2)CC1C1CC1  O     8.299

O=C1OC(C2CC2)CC1CO:

ion formed              atom  proton affinity (eV)
OCC1CC(C2CC2)OC1=[OH+]  O     9.162
O=C1[OH+]C(C2CC2)CC1CO  O     8.211

O=C1OC(C2CC2)CC1Cl:

ion formed              atom  proton affinity (eV)
[OH+]=C1OC(C2CC2)CC1Cl  O     8.678
O=C1[OH+]C(C2CC2)CC1Cl  O     7.886

O=C1OC(C2CC2)CC1[N+](=O)[O-]:

ion formed                        atom  proton affinity (eV)
O=[N+]([O-])C1CC(C2CC2)OC1=[OH+]  O     8.536
O=C1[OH+]C(C2CC2)CC1[N+](=O)[O-]  O     7.646

O=C1OC(CO)CC1Br:

ion formed             atom  proton affinity (eV)
OCC1CC(Br)C(=[OH+])O1  O     8.671
O=C1OC(C[OH2+])CC1Br   O     8.015
O=C1[OH+]C(CO)CC1Br    O     7.937